# Dissociation curves, calculated (isolated molecules, molecules kept rigid in the shapes that they have in contact, zero with the same shapes far apart, machine-learned potential, ±0.1 kcal/mol)

## [SiH3][C@@H]1C=N1 and ethylene oxide, C1CO1, Si···O

distance (Å)  energy (kcal/mol)
2.74          -3.9
2.94          -5.4
3.14          -5.7
3.34          -5.5
3.54          -5.1
3.84          -4.2
4.14          -3.5
4.64          -2.4
5.14          -1.7
6.14          -0.9
7.14          -0.5
9.14          -0.2

## CSCC(=N)O and dimethyl ether, COC, H···O

distance (Å)  energy (kcal/mol)
1.34          -1.1
1.54          -7.8
1.74          -9.2
1.94          -8.5
2.14          -7.2
2.44          -5.2
2.74          -3.6
3.24          -2.0
3.74          -1.1
4.74          -0.4
5.74          -0.1
7.74          0.0

## CC(=O)C[SiH2]F and ethane, CC, Si···C

distance (Å)  energy (kcal/mol)
3.75          -1.6
3.95          -2.3
4.15          -2.5
4.35          -2.3
4.55          -2.1
4.85          -1.7
5.15          -1.3
5.65          -0.8
6.15          -0.5
7.15          -0.2
8.15          -0.1
10.15         0.0

## [SiH3]/C=C/CBr and phenol, Oc1ccccc1, Br···H

distance (Å)  energy (kcal/mol)
2.29          -4.2
2.49          -7.2
2.69          -7.9
2.89          -7.5
3.09          -6.7
3.39          -5.3
3.69          -4.0
4.19          -2.5
4.69          -1.6
5.69          -0.7
6.69          -0.4
8.69          -0.1

## C=C(C)[SiH2]C and hydrogen cyanide, C#N, Si···C

distance (Å)  energy (kcal/mol)
3.83          -1.9
4.03          -2.9
4.23          -3.1
4.43          -3.0
4.63          -2.6
4.93          -2.1
5.23          -1.6
5.73          -1.0
6.23          -0.6
7.23          -0.3
8.23          -0.2
10.23         0.0

## fluorobenzene, Fc1ccccc1 and carbon disulfide, S=C=S, C···S

distance (Å)  energy (kcal/mol)
3.27          -1.1
3.47          -2.5
3.67          -2.9
3.87          -2.7
4.07          -2.4
4.37          -1.8
4.67          -1.4
5.17          -0.8
5.67          -0.4
6.67          -0.2
7.67          -0.1
9.67          0.0